# Geometry and vibrations, computed (gas phase, Å, at the energy minimum)

## CN[C@]1(O)C[C@H](C)O[C@H]([C@H](O)[C@H]2[C@H](N)[C@@H]3CC[C@@H]32)C1, C14H26N2O3

45
CN[C@]1(O)C[C@H](C)O[C@H]([C@H](O)[C@H]2[C@H](N)[C@@H]3CC[C@@H]32)C1 C14H26N2O3
H 1.807 -1.964 3.532
H 0.289 1.960 1.434
O -0.553 0.246 0.679
C 1.389 -1.064 1.266
H 3.367 0.464 2.100
N 0.439 -0.975 -4.405
H -2.405 -0.525 -1.193
H -3.284 1.661 -2.130
H -0.372 -0.344 3.303
H 0.487 1.145 3.738
C -0.365 -0.302 -2.100
H -0.260 -1.941 -0.735
C -2.241 1.434 -2.345
C 0.304 0.432 2.933
H -1.097 1.476 -4.259
H 1.557 -1.549 -2.515
C -0.615 -1.064 -3.414
C -2.035 1.102 -3.848
H 1.322 0.576 -0.116
C 0.681 -0.259 0.191
H -2.839 1.414 -4.509
C 2.315 -0.495 4.863
C -1.886 -0.016 -1.999
O 1.604 -1.565 -1.551
C 1.621 -0.218 2.514
H -2.378 0.876 2.452
N 2.251 -1.056 3.519
C 0.363 -1.089 -1.039
H -2.823 -1.005 -3.922
H 2.927 -1.144 5.486
H 2.344 -1.433 0.891
H 0.763 -1.925 1.520
H 0.223 -1.520 -5.229
H -0.759 -2.122 -3.177
H -1.609 2.206 -1.906
H 0.188 0.625 -2.292
H -2.182 2.171 1.263
H 1.340 -0.372 5.346
H 0.570 -0.016 -4.702
H -1.646 2.415 2.933
C -1.727 1.688 2.127
C -2.007 -0.413 -3.514
O 2.501 0.861 2.231
H 2.797 0.479 4.815
C -0.364 1.145 1.766

Harmonic vibrations (cm^-1): 28, 44, 55, 95, 106, 122, 139, 150, 155, 178, 204, 217, 223, 234, 237, 266, 296, 319, 331, 357, 377, 386, 420, 424, 446, 484, 489, 511, 531, 547, 564, 585, 624, 642, 725, 745, 798, 811, 817, 848, 869, 882, 893, 920, 936, 954, 954, 963, 998, 1012, 1016, 1040, 1052, 1067, 1081, 1104, 1109, 1124, 1127, 1132, 1140, 1142, 1152, 1164, 1170, 1175, 1190, 1201, 1206, 1218, 1226, 1231, 1241, 1258, 1281, 1282, 1289, 1300, 1306, 1316, 1325, 1337, 1339, 1361, 1380, 1386, 1403, 1406, 1414, 1426, 1436, 1454, 1463, 1477, 1481, 1484, 1491, 1492, 1500, 1506, 1510, 1534, 1656, 2972, 3002, 3003, 3004, 3014, 3027, 3035, 3035, 3041, 3050, 3054, 3093, 3096, 3100, 3105, 3106, 3121, 3123, 3127, 3133, 3134, 3496, 3548, 3585, 3730, 3802
Zero-point energy: 1053 kJ/mol
Entropy at 298.15 K (vibrations below 60 cm^-1 counted as 60): 588.2 J/(mol K)
Rotational constants (GHz): 0.753, 0.206, 0.173

## NC[C@H](N)NC(=O)c1ccccc1, C9H13N3O

26
NC[C@H](N)NC(=O)c1ccccc1 C9H13N3O
H -4.595 -0.397 -1.617
N 0.748 0.419 0.374
H 3.909 1.474 0.620
H -2.904 1.260 -0.846
H 3.287 0.517 -1.509
H 4.032 -0.670 -0.691
C 3.133 0.713 0.524
H 1.652 1.372 2.642
H -4.147 -2.816 -1.365
C -1.269 -1.592 -0.061
C -1.518 -0.227 -0.206
O -0.894 1.974 0.441
H -0.352 -1.934 0.399
N 1.689 2.067 1.907
C -3.665 -0.731 -1.182
H 0.817 2.581 1.939
C -3.412 -2.093 -1.040
C 1.787 1.413 0.627
N 3.208 -0.085 -0.699
C -2.724 0.199 -0.759
H 1.061 -0.394 -0.135
H 3.228 0.033 1.373
H -2.024 -3.578 -0.351
H 1.712 2.194 -0.135
C -0.542 0.822 0.224
C -2.217 -2.522 -0.475

Harmonic vibrations (cm^-1): 38, 58, 96, 101, 146, 179, 227, 250, 266, 329, 344, 411, 414, 430, 484, 522, 562, 615, 629, 687, 703, 723, 816, 847, 865, 873, 913, 924, 951, 980, 997, 1012, 1018, 1048, 1087, 1100, 1105, 1132, 1157, 1174, 1178, 1198, 1288, 1295, 1320, 1330, 1350, 1382, 1408, 1440, 1481, 1512, 1518, 1542, 1629, 1652, 1662, 1672, 1720, 3030, 3036, 3083, 3181, 3188, 3198, 3206, 3213, 3498, 3509, 3574, 3584, 3596
Zero-point energy: 578 kJ/mol
Entropy at 298.15 K (vibrations below 60 cm^-1 counted as 60): 460.8 J/(mol K)
Rotational constants (GHz): 1.647, 0.419, 0.360